**Bonds broken and formed, computed (isolated molecules, 298.15 K, bond dissociation enthalpies in kJ/mol, machine-learned potential, ±2 kJ/mol)**

CC(O)CP(C)(C)=O + Cl (hydrogen chloride) -> CC(O)Cl + CP(C)(C)=O (trimethylphosphine oxide): ΔH 25.3 kJ/mol
  broken: C-C in CC(O)CP(C)(C)=O 378.3, Cl-H in Cl (hydrogen chloride) 431.1
  formed: C-Cl in CC(O)Cl 353.2, C-H in CP(C)(C)=O (trimethylphosphine oxide) 430.9